# Electron affinities of radicals (calculated, gas phase, 298.15 K, ±2 kJ/mol)

radical: anion, electron affinity (kJ/mol)
O=C1CCC[C]1Oc1ccccc1: O=C1CCC[C-]1Oc1ccccc1, 174.3
CC(O[N+](=O)[O-])c1ccc([NH])cc1: CC(O[N+](=O)[O-])c1ccc([NH-])cc1, 203.8
O=C1[CH]CCC1Oc1ccccc1: O=C1[CH-]CCC1Oc1ccccc1, 206.3
[CH2]C(=O)CC#CC[N+](=O)[O-]: [CH2-]C(=O)CC#CC[N+](=O)[O-], 214.7
CC(=O)[CH]C#CC[N+](=O)[O-]: CC(=O)[CH-]C#CC[N+](=O)[O-], 235.3